Calculated bonds broken and formed (isolated molecules, 298.15 K, bond dissociation enthalpies in kcal/mol, ±0.5 kcal/mol)

C=CC1CC1C1CO1 + O -> OC1CC1C1CO1 + C=C; broken C-C in C=CC1CC1C1CO1 110.6, O-H in O 118.6; formed C-O in OC1CC1C1CO1 103.1, C-H in C=C 110.5; ΔH 229.2 - 213.6 = 15.6 kcal/mol